Bond strengths, computed (gas phase, 298.15 K, ±0.5 kcal/mol):

**CC(=O)C(O)CCl**

bond	radicals formed	bond dissociation enthalpy (kcal/mol)
C-C	CC(=O)[CH]O + [CH2]Cl	69.9
C-C	C[C]=O (acetyl radical) + O[CH]CCl	79.0
C-H	CC(=O)[C](O)CCl + [H] (hydrogen atom)	80.3
C-Cl	[CH2]C(O)C(C)=O + [Cl] (chlorine atom)	84.2
C-C	[CH3] (methyl radical) + O=[C]C(O)CCl	87.5
C-O	CC(=O)[CH]CCl + [OH] (hydroxyl radical)	89.7
C-H	[CH2]C(=O)C(O)CCl + [H] (hydrogen atom)	96.5
C-H	CC(=O)C(O)[CH]Cl + [H] (hydrogen atom)	97.9
O-H	CC(=O)C([O])CCl + [H] (hydrogen atom)	108.2

**CC(=CS(C)=O)CCl**

bond	radicals formed	bond dissociation enthalpy (kcal/mol)
C-S	CC(=C[S]=O)CCl + [CH3] (methyl radical)	50.9
C-S	[CH]=C(C)CCl + C[S]=O	63.9
C-Cl	[CH2]C(C)=CS(C)=O + [Cl] (chlorine atom)	70.7
C-H	CC([CH]Cl)=CS(C)=O + [H] (hydrogen atom)	85.3
C-H	[CH2]C(=CS(C)=O)CCl + [H] (hydrogen atom)	88.3
C-C	C[C]=CS(C)=O + [CH2]Cl	93.4
C-C	[CH3] (methyl radical) + CS(=O)C=[C]CCl	98.4
C-H	[CH2]S(=O)C=C(C)CCl + [H] (hydrogen atom)	101.6
C-H	CC(=[C]S(C)=O)CCl + [H] (hydrogen atom)	107.2

**CCN1CC(C(N)=O)CC1=O**

bond	radicals formed	bond dissociation enthalpy (kcal/mol)
C-C	[CH3] (methyl radical) + [CH2]N1CC(C(N)=O)CC1=O	82.7
C-C	CCN1C[CH]CC1=O + N[C]=O	84.6
C-H	CCN1C[C](C(N)=O)CC1=O + [H] (hydrogen atom)	90.6
C-H	CCN1[CH]C(C(N)=O)CC1=O + [H] (hydrogen atom)	92.0
C-H	C[CH]N1CC(C(N)=O)CC1=O + [H] (hydrogen atom)	92.7
C-N	[CH2]C (ethyl radical) + NC(=O)C1C[N]C(=O)C1	93.9
C-H	CCN1CC(C(N)=O)[CH]C1=O + [H] (hydrogen atom)	95.4
C-N	CCN1CC([C]=O)CC1=O + [NH2] (amino radical)	99.4
C-H	[CH2]CN1CC(C(N)=O)CC1=O + [H] (hydrogen atom)	102.1
N-H	CCN1CC(C([NH])=O)CC1=O + [H] (hydrogen atom)	112.6